# Enthalpies of isomers (computed, isolated molecules, 298.15 K)

## C7H8BNO4 (±1 kJ/mol)

isomer: enthalpy above the lowest of these (kJ/mol)
CC#C[C@H]1C(=O)NC(=O)[C@H]1B(O)O: 5.6
CC#C[C@H]1C(=O)NC(=O)[C@@H]1B(O)O: 0.0

## C9H15NO (±0.9 kJ/mol)

CC(=O)C[C@H]1N[C@H]1C1CCC1: 2.5
CC(=O)C[C@H]1N[C@@H]1C1CCC1: 0.0

## C7H12N2O2SSi (±2 kJ/mol)

C=C(Oc1nonc1S)[Si](C)(C)C: 291.0
COC(=O)C[Si](C)(C)c1nncs1: 0.0